**Computed conformers of NC[C@H]1C[C@H]1CCO (gas phase, atoms numbered as in the SMILES, hydrogens last, ±0.1 kcal/mol)**

conformer: shape | ΔE (kcal/mol)
1: H9-N1-C2-C3 79°; N1-C2-C3-C4 -158°; C4-C5-C6-C7 172°; C5-C6-C7-O8 -62°; C6-C7-O8-H21 60°; hydrogen bond N1-H···O8 2.20 Å | 0.00
2: H9-N1-C2-C3 -179°; N1-C2-C3-C4 -161°; C4-C5-C6-C7 174°; C5-C6-C7-O8 -67°; C6-C7-O8-H21 174°; hydrogen bond N1-H···O8 2.12 Å | 0.97
3: H9-N1-C2-C3 45°; N1-C2-C3-C4 -164°; C4-C5-C6-C7 165°; C5-C6-C7-O8 -69°; C6-C7-O8-H21 -69°; hydrogen bond N1-H···O8 2.16 Å | 1.29
4: H9-N1-C2-C3 -61°; N1-C2-C3-C4 84°; C4-C5-C6-C7 162°; C5-C6-C7-O8 -63°; C6-C7-O8-H21 56° | 1.76
5: H9-N1-C2-C3 64°; N1-C2-C3-C4 -153°; C4-C5-C6-C7 -81°; C5-C6-C7-O8 -180°; C6-C7-O8-H21 -180° | 1.90